Heats of reaction, calculated (gas phase, 298.15 K, machine-learned potential, ±0.9 kcal/mol):

reaction	type	reaction enthalpy (kcal/mol)	Gibbs energy of reaction (kcal/mol)
C#Cc1cc(C(C)=O)cc(S(C)(=O)=O)c1 + chlorine, ClCl → C#Cc1cc(C(C)=O)cc(S(C)(=O)=O)c1Cl + hydrogen chloride, Cl	chlorination of the aromatic ring	-24.8	-23.9
C#Cc1cc(C(C)=O)cc(S(C)(=O)=O)c1 + methylamine, CN → C#Cc1cc(C(C)=NC)cc(S(C)(=O)=O)c1 + water, O	imine formation with methylamine	-1.0	0.3
C#Cc1cc(C(C)=O)cc(S(C)(=O)=O)c1 + methanol, CO → C#Cc1cc(C(C)(O)OC)cc(S(C)(=O)=O)c1	addition of methanol to the carbonyl group	-7.3	6.2
C#Cc1cc(C(C)=O)cc(S(C)(=O)=O)c1 + nitric acid, O[N+](=O)[O-] → C#Cc1cc(C(C)=O)cc(S(C)(=O)=O)c1[N+](=O)[O-] + water, O	nitration of the aromatic ring with nitric acid	-20.1	-18.4
C#Cc1cc(C)cc(C(C)=O)c1 + chlorine, ClCl → C#Cc1cc(C)c(Cl)c(C(C)=O)c1 + hydrogen chloride, Cl	chlorination of the aromatic ring	-25.2	-23.9
C#Cc1cc(C)cc(C(C)=O)c1 + hydrogen cyanide, C#N → C#Cc1cc(C)cc(C(C)(O)C#N)c1	addition of hydrogen cyanide to the carbonyl group	-7.9	3.6
C#Cc1cc(C)cc(C(C)=O)c1 + nitric acid, O[N+](=O)[O-] → C#Cc1cc(C(C)=O)cc(C)c1[N+](=O)[O-] + water, O	nitration of the aromatic ring with nitric acid	-24.5	-23.1
C#Cc1cc(C)cc(C(C)=O)c1 + hydrogen, [H][H] → C=Cc1cc(C)cc(C(C)=O)c1	hydrogenation of the C#C bond to C=C	-40.9	-32.2